**Bond strengths, computed (isolated molecules, 298.15 K, ±0.6 kcal/mol)**

Cc1ccc2cc(Cc3ccccc3)oc2c1

bond: radicals formed, bond dissociation enthalpy (kcal/mol)
C-H: Cc1ccc2cc([CH]c3ccccc3)oc2c1 + [H], 79.8
C-C: [CH2]c1cc2ccc(C)cc2o1 + [c]1ccccc1, 87.2
C-H: [CH2]c1ccc2cc(Cc3ccccc3)oc2c1 + [H], 88.6
C-C: Cc1ccc2c[c]oc2c1 + [CH2]c1ccccc1, 100.6
C-C: [CH3] + [c]1ccc2cc(Cc3ccccc3)oc2c1, 103.2
C-H: Cc1ccc2cc(Cc3c[c]ccc3)oc2c1 + [H], 112.6
C-H: Cc1ccc2cc(Cc3[c]cccc3)oc2c1 + [H], 112.9
C-H: Cc1ccc2cc(Cc3cc[c]cc3)oc2c1 + [H], 112.9
C-H: Cc1[c]cc2cc(Cc3ccccc3)oc2c1 + [H], 113.0
C-H: Cc1c[c]c2cc(Cc3ccccc3)oc2c1 + [H], 113.2
C-H: Cc1[c]c2oc(Cc3ccccc3)cc2cc1 + [H], 114.8
C-H: Cc1ccc2[c]c(Cc3ccccc3)oc2c1 + [H], 120.5

Cc1ccc2cc(N(C)C)oc2c1

C-N: C[N]c1cc2ccc(C)cc2o1 + [CH3], 61.6
C-H: [CH2]c1ccc2cc(N(C)C)oc2c1 + [H], 88.0
C-H: [CH2]N(C)c1cc2ccc(C)cc2o1 + [H], 92.0
C-C: [CH3] + CN(C)c1cc2cc[c]cc2o1, 103.2
C-N: Cc1ccc2c[c]oc2c1 + C[N]C, 105.8
C-H: Cc1[c]cc2cc(N(C)C)oc2c1 + [H], 112.8
C-H: Cc1c[c]c2cc(N(C)C)oc2c1 + [H], 113.1
C-H: Cc1[c]c2oc(N(C)C)cc2cc1 + [H], 114.6
C-H: Cc1ccc2[c]c(N(C)C)oc2c1 + [H], 120.4